A distorted molecule: calculated forces (eV/Å, ±0.009) and positions (Å); atoms in the order of the SMILES, hydrogens last

## O=C[C@@H]1CCN([N+](=O)[O-])C(=O)C1

Energy above the relaxed shape: 7.139 eV

atom Fx Fy Fz x y z
O1 -1.903 5.424 -0.001 -2.557 1.591 -1.786
C2 -3.493 -5.699 -3.675 -2.067 0.559 -1.664
C3 6.921 -3.631 1.164 -0.869 0.235 -1.087
C4 -3.146 -1.250 4.778 -1.003 -0.801 -0.016
C5 0.279 2.770 -8.618 0.284 -1.214 0.826
N6 -3.165 -1.074 -0.638 1.030 0.009 1.091
N7 -5.458 -17.122 -8.835 2.116 -0.267 1.851
O8 -1.303 1.588 -1.807 2.393 -1.581 1.928
O9 9.073 15.254 12.134 2.624 0.329 2.532
C10 13.671 2.655 3.893 1.036 0.975 0.135
O11 -6.174 -2.498 -0.587 2.277 1.585 0.091
C12 2.148 -3.025 -13.593 -0.036 1.401 -0.516
H13 1.449 1.305 1.313 -2.682 -0.374 -2.194
H14 -1.217 1.916 0.000 -0.188 -0.458 -1.756
H15 1.163 -0.952 -1.520 -1.732 -0.334 0.810
H16 0.991 1.546 0.229 -1.549 -1.767 -0.335
H17 -0.317 0.628 0.731 0.886 -1.837 0.099
H18 -1.336 -2.899 4.905 0.169 -1.804 1.580
H19 -8.148 6.718 7.260 -0.637 1.844 -0.041
H20 -0.036 -1.653 2.866 0.194 2.107 -1.502